Isomers of C14H23N3OS (calculated, isolated molecules, 298.15 K, ±0.3 kcal/mol)

| isomer | ΔH relative to the lowest isomer listed (kcal/mol) |
| --- | --- |
| CSc1ncc2c(n1)[C@H](O[C@@H](C)C(C)(C)C)CNC2 | 0.0 |
| CSc1ncc2c(n1)[C@H](O[C@H](C)C(C)(C)C)CNC2 | 2.7 |